# Computed reaction energies (gas phase, 298.15 K, from a machine-learned potential, ±0.6 kcal/mol)

reaction: reaction enthalpy (kcal/mol); ΔG (kcal/mol)
NNc1cc[nH]n1 + ClCl -> NNc1n[nH]cc1Cl + Cl: -26.1; -25.8
NNc1cc[nH]n1 + ClCl -> NNc1cc(Cl)[nH]n1 + Cl: -26.6; -26.2
NNc1cc[nH]n1 + O[N+](=O)[O-] -> NNc1cc([N+](=O)[O-])[nH]n1 + O: -26.5; -25.2
NNc1cc[nH]n1 + O[N+](=O)[O-] -> NNc1n[nH]cc1[N+](=O)[O-] + O: -30.8; -29.2
Sc1ccc(C2CC2)o1 + ClCl -> Sc1ccc(C2(Cl)CC2)o1 + Cl: -27.5; -26.8
Sc1ccc(C2CC2)o1 + ClCl -> Sc1oc(C2CC2)cc1Cl + Cl: -25.7; -25.6
Sc1ccc(C2CC2)o1 + O[N+](=O)[O-] -> O=[N+]([O-])c1cc(C2CC2)oc1S + O: -29.4; -27.5
Sc1ccc(C2CC2)o1 + [H][H] -> CCCc1ccc(S)o1: -36.7; -28.9
S=C=NCS + ClCl -> S=C=NC(S)Cl + Cl: -25.3; -24.3
O=C(O)C=C=CC1CC1 + CN -> CNC(=O)C=C=CC1CC1 + O: -7.5; -7.1
O=C(O)C=C=CC1CC1 + [H][H] -> O=C(O)CC=CC1CC1: -38.5; -29.7
O=C(O)C=C=CC1CC1 + O -> O=C(O)C=C(O)CC1CC1: -36.3; -23.7
O=C(O)C=C=CC1CC1 + [H][H] -> CCCC=C=CC(=O)O: -35.7; -27.9
CSc1c[nH]cn1 + OO -> CS(=O)c1c[nH]cn1 + O: -50.8; -49.1
CSc1c[nH]cn1 + ClCl -> CSc1c[nH]c(Cl)n1 + Cl: -27.3; -26.9
CSc1c[nH]cn1 + ClCl -> ClCSc1c[nH]cn1 + Cl: -27.9; -27.1
CSc1c[nH]cn1 + ClCl -> CSc1nc[nH]c1Cl + Cl: -25.6; -25.0
NCC1CN=NN1 + ClCl -> NC(Cl)C1CN=NN1 + Cl: -35.1; -34.4
NCC1CN=NN1 + C -> CC1CN=NN1 + CN: 6.0; 4.0
NCC1CN=NN1 + ClCl -> NCC1NN=NC1Cl + Cl: -28.3; -27.8